Computed positions (bohr), a relaxed molecule. Atoms in the order of the SMILES, hydrogens last

26
C7H13F3N2O
C 6.885 -0.334 0.501
N 4.551 0.692 -0.510
C 4.434 0.567 -3.233
C 2.396 -0.142 0.770
C 0.231 -0.901 -0.310
N -1.941 -1.698 1.011
C -1.843 -1.597 3.743
C -4.248 -0.986 -0.076
O -4.685 1.737 0.321
C -6.621 2.704 -0.955
F -6.870 5.119 -0.367
F -8.817 1.539 -0.442
F -6.315 2.540 -3.470
H 8.483 0.682 -0.300
H 7.106 -2.355 0.087
H 6.914 -0.084 2.543
H 2.866 1.709 -3.917
H 6.180 1.327 -4.009
H 4.194 -1.376 -3.931
H 2.583 -0.084 2.806
H 0.017 -0.967 -2.340
H -3.617 -2.310 4.498
H -1.545 0.326 4.448
H -0.311 -2.796 4.415
H -5.806 -1.983 0.819
H -4.223 -1.324 -2.103

Bonds of each atom but hydrogen, with their lengths:
C1: N2 2.743, H14 2.056, H15 2.075, H16 2.057
N2: C1 2.743, C3 2.728, C4 2.642
C3: N2 2.728, H17 2.057, H18 2.056, H19 2.078
C4: N2 2.642, C5 2.536, H20 2.045
C5: C4 2.536, N6 2.664, H21 2.042
N6: C5 2.664, C7 2.736, C8 2.648
C7: N6 2.736, H22 2.056, H23 2.070, H24 2.058
C8: N6 2.648, O9 2.786, H25 2.055, H26 2.055
O9: C8 2.786, C10 2.512
C10: O9 2.512, F11 2.498, F12 2.538, F13 2.539
F11: C10 2.498
F12: C10 2.538
F13: C10 2.539

Double bond: C4=C5

SMILES: CN(C)/C=C/N(C)COC(F)(F)F